Reaction thermochemistry (computed, isolated molecules, 298.15 K, machine-learned potential, ±0.9 kcal/mol)

reaction: type; heat of reaction (kcal/mol); Gibbs energy of reaction (kcal/mol)
COC(O)(CCF)c1ccc([N+](=O)[O-])cc1 + ClCl = O=[N+]([O-])c1ccc(C(O)(CCF)OCCl)cc1 + Cl: chlorination of a saturated carbon; -29.5; -28.5
COC(O)(CCF)c1ccc([N+](=O)[O-])cc1 + C = CCC(O)(OC)c1ccc([N+](=O)[O-])cc1 + CF: exchange of groups with methane; 6.9; 5.2
COC(O)(CCF)c1ccc([N+](=O)[O-])cc1 + ClCl = COC(O)(CCF)c1ccc([N+](=O)[O-])cc1Cl + Cl: chlorination of the aromatic ring; -25.4; -24.4
COC(O)(CCF)c1ccc([N+](=O)[O-])cc1 + C = COC(O)CCF + Cc1ccc([N+](=O)[O-])cc1: exchange of groups with methane; 5.7; 2.0
COC(O)(CCF)c1ccc([N+](=O)[O-])cc1 + ClCl = COC(O)(CCF)c1ccc([N+](=O)[O-])c(Cl)c1 + Cl: chlorination of the aromatic ring; -22.3; -21.6
COC(O)(CCF)c1ccc([N+](=O)[O-])cc1 = COC(=CCF)c1ccc([N+](=O)[O-])cc1 + O: loss of water; 16.2; 4.6
COC(O)(CCF)c1ccc([N+](=O)[O-])cc1 + O[N+](=O)[O-] = COC(O)(CCF)c1ccc([N+](=O)[O-])cc1[N+](=O)[O-] + O: nitration of the aromatic ring with nitric acid; -23.3; -21.2
COC(O)(CCF)c1ccc([N+](=O)[O-])cc1 + ClCl = COC(O)(CC(F)Cl)c1ccc([N+](=O)[O-])cc1 + Cl: chlorination of a saturated carbon; -30.2; -29.5